# Bond strengths (calculated, isolated molecules, 298.15 K, machine-learned potential, ±2 kJ/mol)

## CC(=O)CC(O)Cc1ccccc1

bond	radicals formed	bond dissociation enthalpy (kJ/mol)
C-H	CC(=O)CC(O)Cc1cc[c]cc1 + [H] (hydrogen atom)	473
C-H	CC(=O)CC(O)Cc1c[c]ccc1 + [H] (hydrogen atom)	471
C-H	CC(=O)CC(O)Cc1[c]cccc1 + [H] (hydrogen atom)	471
O-H	CC(=O)CC([O])Cc1ccccc1 + [H] (hydrogen atom)	454
C-C	[CH2]C(O)CC(C)=O + [c]1ccccc1 (phenyl radical)	437
C-O	CC(=O)C[CH]Cc1ccccc1 + [OH] (hydroxyl radical)	409
C-H	[CH2]C(=O)CC(O)Cc1ccccc1 + [H] (hydrogen atom)	403
C-H	CC(=O)[CH]C(O)Cc1ccccc1 + [H] (hydrogen atom)	394
C-H	CC(=O)C[C](O)Cc1ccccc1 + [H] (hydrogen atom)	391
C-H	CC(=O)CC(O)[CH]c1ccccc1 + [H] (hydrogen atom)	376
C-C	C[C]=O (acetyl radical) + [CH2]C(O)Cc1ccccc1	362
C-C	[CH3] (methyl radical) + O=[C]CC(O)Cc1ccccc1	360
C-C	[CH2]C(C)=O + O[CH]Cc1ccccc1	350
C-C	CC(=O)C[CH]O + [CH2]c1ccccc1 (benzyl radical)	314

## CCC(=N)OCCCl

bond	radicals formed	bond dissociation enthalpy (kJ/mol)
C-H	[CH2]CC(=N)OCCCl + [H] (hydrogen atom)	427
N-H	CCC(=[N])OCCCl + [H] (hydrogen atom)	412
C-H	CCC(=N)O[CH]CCl + [H] (hydrogen atom)	411
C-O	CC[C]=N + [O]CCCl	409
C-H	CCC(=N)OC[CH]Cl + [H] (hydrogen atom)	409
C-C	[CH2]C (ethyl radical) + N=[C]OCCCl	396
C-H	C[CH]C(=N)OCCCl + [H] (hydrogen atom)	386
C-C	[CH2]OC(=N)CC + [CH2]Cl	368
C-Cl	[CH2]COC(=N)CC + [Cl] (chlorine atom)	356
C-C	[CH3] (methyl radical) + [CH2]C(=N)OCCCl	351
C-O	CCC(=N)[O] + [CH2]CCl	329

## O=C(O)CCOP(=O)(O)O

bond	radicals formed	bond dissociation enthalpy (kJ/mol)
O-P	O=C(O)CCO[P](=O)O + [OH] (hydroxyl radical)	521
O-P	[O]CCC(=O)O + O=[P](O)O	485
O-H	[O]P(=O)(O)OCCC(=O)O + [H] (hydrogen atom)	482
O-H	[O]C(=O)CCOP(=O)(O)O + [H] (hydrogen atom)	471
C-O	O=[C]CCOP(=O)(O)O + [OH] (hydroxyl radical)	468
C-H	O=C(O)C[CH]OP(=O)(O)O + [H] (hydrogen atom)	409
C-H	O=C(O)[CH]COP(=O)(O)O + [H] (hydrogen atom)	404
C-C	O=[C]O + [CH2]COP(=O)(O)O	403
C-O	[CH2]CC(=O)O + [O]P(=O)(O)O	401
C-C	[CH2]C(=O)O + [CH2]OP(=O)(O)O	375